Enthalpies of isomers of C10H17N3O3S, computed (isolated molecules, 298.15 K, from a machine-learned potential, ±3 kJ/mol)

isomer: ΔH relative to the lowest isomer listed (kJ/mol)
CN[C@H]1S[C@@H](Oc2cnon2)[C@H](C)[C@@]1(C)OC: 18
CCOc1nocc1S[C@@H]1[C@@H](C)CO[C@H]1NN: 0